Enthalpies of homolysis, computed (isolated molecules, 298.15 K, some bonds left out, ±0.5 kcal/mol)

**O=C(OCC1CC1)C(O)Cl**

| bond | radicals formed | enthalpy of homolysis (kcal/mol) |
| --- | --- | --- |
| C-Cl | O=C([CH]O)OCC1CC1 + [Cl] (chlorine atom) | 70.0 |
| C-H | O=C(OCC1CC1)[C](O)Cl + [H] (hydrogen atom) | 87.5 |
| C-C | O=[C]OCC1CC1 + O[CH]Cl | 88.1 |
| C-O | O=C([CH]Cl)OCC1CC1 + [OH] (hydroxyl radical) | 91.5 |
| C-H | O=C(O[CH]C1CC1)C(O)Cl + [H] (hydrogen atom) | 97.1 |
| C-C | [CH2]OC(=O)C(O)Cl + [CH]1CC1 | 100.4 |
| C-O | O=[C]C(O)Cl + [O]CC1CC1 | 103.0 |
| C-H | O=C(OC[C]1CC1)C(O)Cl + [H] (hydrogen atom) | 107.9 |
| C-H | O=C(OCC1[CH]C1)C(O)Cl + [H] (hydrogen atom) | 109.2 |
| O-H | [O]C(Cl)C(=O)OCC1CC1 + [H] (hydrogen atom) | 110.8 |

**O=C(OCC1CC1)C(O)F**

| bond | radicals formed | enthalpy of homolysis (kcal/mol) |
| --- | --- | --- |
| C-C | O=[C]OCC1CC1 + O[CH]F | 90.4 |
| C-H | O=C(OCC1CC1)[C](O)F + [H] (hydrogen atom) | 92.6 |
| C-H | O=C(O[CH]C1CC1)C(O)F + [H] (hydrogen atom) | 96.9 |
| C-O | O=C([CH]F)OCC1CC1 + [OH] (hydroxyl radical) | 97.9 |
| C-C | [CH2]OC(=O)C(O)F + [CH]1CC1 | 100.1 |
| C-O | O=[C]C(O)F + [O]CC1CC1 | 102.3 |
| C-F | O=C([CH]O)OCC1CC1 + [F] (fluorine atom) | 102.6 |
| C-H | O=C(OC[C]1CC1)C(O)F + [H] (hydrogen atom) | 107.7 |
| O-H | [O]C(F)C(=O)OCC1CC1 + [H] (hydrogen atom) | 108.5 |
| C-H | O=C(OCC1[CH]C1)C(O)F + [H] (hydrogen atom) | 109.2 |